Electron affinities of radicals (calculated, gas phase, 298.15 K, machine-learned potential, ±0.4 kcal/mol):

radical: anion, electron affinity (kcal/mol)
CCC[CH]S(C)=O: CCC[CH-]S(C)=O, 34.8
[CH2]S(=O)CCCC: [CH2-]S(=O)CCCC, 40.7
CCC[NH]: CCC[NH-], 15.9
CCC[N]C(C)=O: CCC[N-]C(C)=O, 60.4
[CH2]C(=O)NCCC: [CH2-]C(=O)NCCC, 34.8
[CH2]C(=O)OCCC: [CH2-]C(=O)OCCC, 40.2
CC[CH]S(C)(=O)=O: CC[CH-]S(C)(=O)=O, 45.0
[CH2]S(=O)(=O)CCC: [CH2-]S(=O)(=O)CCC, 51.3